Relaxed molecules: calculated positions (Å); atoms in the order of the SMILES, hydrogens last

atom,x (Å),y (Å),z (Å)
C1,-2.144,-0.530,0.914
C2,-1.873,0.677,0.099
F3,-2.967,1.456,-0.041
C4,-0.750,1.082,-0.494
C5,0.527,0.406,-0.410
C6,1.144,-0.398,0.503
C7,2.432,-0.709,-0.034
C8,2.509,-0.066,-1.224
O9,1.362,0.620,-1.471
H10,-2.196,-0.281,1.975
H11,-1.367,-1.273,0.763
H12,-3.105,-0.951,0.624
H13,-0.787,1.984,-1.089
H14,0.748,-0.702,1.454
H15,3.198,-1.318,0.412
H16,3.269,0.005,-1.978

Bonds of each atom but hydrogen, with their lengths:
C1: C2 1.481, H10 1.091, H11 1.086, H12 1.089
C2: C1 1.481, F3 1.350, C4 1.333
F3: C2 1.350
C4: C2 1.333, C5 1.447, H13 1.081
C5: C4 1.447, C6 1.364, O9 1.367
C6: C5 1.364, C7 1.430, H14 1.074
C7: C6 1.430, C8 1.355, H15 1.075
C8: C7 1.355, O9 1.359, H16 1.073
O9: C5 1.367, C8 1.359

Double bond: C2=C4
Aromatic bonds: C5:C6, C5:O9, C6:C7, C7:C8, C8:O9

C2=C4 E: F3 and C5 on opposite sides

SMILES: C/C(F)=C\c1ccco1

atom,x (Å),y (Å),z (Å)
F1,-2.084,-1.972,2.475
C2,-1.076,-2.003,1.516
C3,-1.451,-1.106,0.387
C4,-0.684,-0.155,-0.168
C5,0.668,0.192,0.234
C6,1.435,1.139,-0.330
C7,1.049,2.013,-1.468
Cl8,2.038,1.617,-2.918
H9,-0.990,-3.036,1.180
H10,-0.150,-1.709,2.003
H11,-2.445,-1.271,-0.010
H12,-1.110,0.391,-0.999
H13,1.100,-0.357,1.060
H14,2.436,1.292,0.054
H15,0.012,1.906,-1.763
H16,1.252,3.058,-1.252

Bonds of each atom but hydrogen, with their lengths:
F1: C2 1.392
C2: F1 1.392, C3 1.490, H9 1.090, H10 1.087
C3: C2 1.490, C4 1.342, H11 1.083
C4: C3 1.342, C5 1.453, H12 1.082
C5: C4 1.453, C6 1.343, H13 1.082
C6: C5 1.343, C7 1.486, H14 1.083
C7: C6 1.486, Cl8 1.799, H15 1.083, H16 1.086
Cl8: C7 1.799

Double bonds: C3=C4, C5=C6

C3=C4 Z: C2 and C5 on the same side
C5=C6 Z: C4 and C7 on the same side

SMILES: FC/C=C\C=C/CCl